Conformers (computed, isolated molecules, atoms numbered as in the SMILES, hydrogens last, ±0.4 kJ/mol)

**C=Cc1ccc(CO)nn1**

conformer: shape | relative energy (kJ/mol)
1: C1-C2-C3-C4 0°; C5-C6-C7-O8 179°; C6-C7-O8-H18 2°; hydrogen bond O8-H···N9 1.99 Å | 0.00
2: C1-C2-C3-C4 -179°; C5-C6-C7-O8 -179°; C6-C7-O8-H18 -2°; hydrogen bond O8-H···N9 1.98 Å | 1.13
3: C1-C2-C3-C4 178°; C5-C6-C7-O8 -1°; C6-C7-O8-H18 -180° | 7.69
4: C1-C2-C3-C4 -1°; C5-C6-C7-O8 -82°; C6-C7-O8-H18 -63° | 7.70

**C=CC[C@H](O)F**

1: C1-C2-C3-C4 -106°; C2-C3-C4-O5 57°; C3-C4-O5-H13 -41° | 0.00
2: C1-C2-C3-C4 -118°; C2-C3-C4-O5 -65°; C3-C4-O5-H13 173° | 4.20
3: C1-C2-C3-C4 120°; C2-C3-C4-O5 178°; C3-C4-O5-H13 174° | 4.72
4: C1-C2-C3-C4 -119°; C2-C3-C4-O5 -177°; C3-C4-O5-H13 177° | 7.85
5: C1-C2-C3-C4 124°; C2-C3-C4-O5 -60°; C3-C4-O5-H13 -41° | 8.43

**CC[C@H]1CO[C@@H](SC)C1**

1: C1-C2-C3-C4 178°; O5-C6-S7-C8 -61° | 0.00
2: C1-C2-C3-C4 -56°; O5-C6-S7-C8 -60° | 6.23
3: C1-C2-C3-C4 -179°; O5-C6-S7-C8 56° | 9.20
4: C1-C2-C3-C4 -53°; O5-C6-S7-C8 -63° | 12.05
5: C1-C2-C3-C4 179°; O5-C6-S7-C8 59° | 12.16

**CC(C)CNCC1CC1**

1: C1-C2-C4-N5 -175°; C2-C4-N5-C6 179°; C4-N5-C6-C7 175°; N5-C6-C7-C8 -84° | 0.00
2: C1-C2-C4-N5 -179°; C2-C4-N5-C6 74°; C4-N5-C6-C7 171°; N5-C6-C7-C8 -154° | 1.57
3: C1-C2-C4-N5 -64°; C2-C4-N5-C6 178°; C4-N5-C6-C7 174°; N5-C6-C7-C8 -153° | 1.90
4: C1-C2-C4-N5 -180°; C2-C4-N5-C6 73°; C4-N5-C6-C7 168°; N5-C6-C7-C8 80° | 5.09
5: C1-C2-C4-N5 179°; C2-C4-N5-C6 -61°; C4-N5-C6-C7 -68°; N5-C6-C7-C8 94° | 5.13